Geometry and vibrations (calculated, gas phase, Å, at the energy minimum)

C#Cc1c(C)c(C)c(OC(F)(F)F)c(F)c1CO, C12H10F4O2:

28
C#Cc1c(C)c(C)c(OC(F)(F)F)c(F)c1CO C12H10F4O2
C -2.41 0.45 -3.08
C -1.64 0.30 -2.16
C -0.69 0.14 -1.10
C -1.00 -0.63 0.02
C -2.33 -1.31 0.15
C -0.05 -0.78 1.05
C -0.34 -1.64 2.24
C 1.17 -0.13 0.92
O 2.16 -0.27 1.89
C 2.18 0.67 2.85
F 2.32 1.90 2.37
F 3.19 0.41 3.65
F 1.06 0.68 3.58
C 1.47 0.61 -0.22
F 2.68 1.18 -0.31
C 0.56 0.77 -1.25
C 0.90 1.57 -2.48
O 1.02 0.75 -3.63
H -3.10 0.58 -3.88
H -2.78 -1.11 1.12
H -3.02 -0.97 -0.62
H -2.23 -2.39 0.05
H -0.79 -2.58 1.93
H -1.05 -1.14 2.91
H 0.56 -1.85 2.81
H 0.14 2.33 -2.63
H 1.86 2.06 -2.35
H 0.15 0.41 -3.84

Vibrational wavenumbers, cm⁻¹: 35, 52, 68, 84, 91, 118, 129, 146, 153, 167, 181, 245, 261, 290, 298, 321, 341, 353, 390, 405, 440, 466, 474, 485, 505, 548, 560, 624, 626, 633, 645, 671, 677, 694, 744, 788, 846, 907, 916, 1008, 1027, 1042, 1067, 1072, 1091, 1109, 1130, 1211, 1221, 1251, 1297, 1307, 1311, 1373, 1386, 1417, 1424, 1436, 1466, 1478, 1496, 1504, 1507, 1510, 1515, 1635, 1648, 2156, 3034, 3040, 3050, 3103, 3114, 3148, 3151, 3162, 3454, 3814
Zero-point energy: 523.6 kJ/mol
Entropy at 298.15 K (vibrations below 60 cm^-1 counted as 60): 559.4 J/(mol K)
Rotational constants (GHz): 0.713, 0.295, 0.226

C#Cc1c(C)nc(CCOC(=O)O)nc1[C@H](C)C[N+](=O)[O-], C13H15N3O5:

36
C#Cc1c(C)nc(CCOC(=O)O)nc1[C@H](C)C[N+](=O)[O-] C13H15N3O5
C -0.08 -4.12 -1.28
C -0.26 -3.08 -0.70
C -0.50 -1.86 -0.00
C -1.72 -1.62 0.64
C -2.82 -2.64 0.61
N -1.95 -0.48 1.29
C -0.96 0.42 1.32
C -1.23 1.71 2.02
C -1.79 2.75 1.05
O -0.91 2.93 -0.07
C 0.20 3.64 0.19
O 0.42 4.23 1.21
O 1.03 3.61 -0.84
N 0.23 0.28 0.74
C 0.46 -0.85 0.06
C 1.80 -0.95 -0.62
C 2.92 -1.06 0.42
C 2.04 0.29 -1.46
N 0.99 0.44 -2.52
O 0.66 -0.56 -3.13
O 0.52 1.56 -2.72
H 0.09 -5.04 -1.80
H -2.47 -3.60 0.97
H -3.16 -2.79 -0.42
H -3.65 -2.29 1.21
H -0.31 2.10 2.46
H -1.97 1.55 2.80
H -1.93 3.70 1.55
H -2.72 2.41 0.61
H 0.69 3.00 -1.52
H 1.80 -1.82 -1.26
H 2.91 -0.20 1.08
H 2.78 -1.96 1.02
H 3.89 -1.12 -0.06
H 2.02 1.20 -0.87
H 2.98 0.22 -2.01

Vibrational wavenumbers, cm⁻¹: 12, 37, 41, 56, 76, 92, 103, 106, 115, 118, 144, 158, 186, 194, 208, 242, 247, 259, 303, 334, 349, 394, 412, 433, 459, 484, 503, 556, 565, 576, 616, 629, 633, 635, 669, 679, 719, 735, 738, 753, 801, 825, 874, 898, 924, 942, 950, 966, 986, 1007, 1030, 1060, 1087, 1098, 1108, 1118, 1172, 1185, 1208, 1248, 1260, 1268, 1297, 1318, 1338, 1359, 1368, 1382, 1400, 1408, 1413, 1421, 1428, 1439, 1451, 1473, 1480, 1488, 1488, 1501, 1502, 1514, 1588, 1609, 1612, 1855, 2165, 3043, 3048, 3081, 3087, 3092, 3107, 3114, 3124, 3133, 3141, 3153, 3166, 3174, 3458, 3634
Zero-point energy: 732.3 kJ/mol
Entropy at 298.15 K (vibrations below 60 cm^-1 counted as 60): 620.4 J/(mol K)
Rotational constants (GHz): 0.429, 0.271, 0.207

C#Cc1c(C)nnn1CN[C@H]1CNC[C@H]2N[C@@H](OC)CCC[C@H]21, C16H26N6O:

49
C#Cc1c(C)nnn1CN[C@H]1CNC[C@H]2N[C@@H](OC)CCC[C@H]21 C16H26N6O
C -2.62 -1.75 0.65
C -2.46 -1.42 -0.50
C -2.26 -1.06 -1.85
C -2.17 -1.82 -3.00
C -2.25 -3.30 -3.15
N -1.99 -0.98 -4.05
N -1.96 0.25 -3.61
N -2.13 0.23 -2.29
C -2.06 1.48 -1.52
N -0.81 2.17 -1.65
C 0.37 1.38 -1.31
C 1.61 2.19 -1.66
N 2.79 1.39 -1.40
C 2.89 1.04 0.02
C 1.70 0.19 0.40
N 1.84 -0.23 1.80
C 0.63 -0.80 2.37
O 0.96 -1.64 3.45
C 1.44 -2.91 3.05
C -0.30 0.30 2.91
C 0.16 1.72 2.61
C 0.10 2.10 1.13
C 0.38 0.95 0.16
H -2.77 -2.04 1.66
H -1.37 -3.67 -3.69
H -2.29 -3.78 -2.18
H -3.13 -3.58 -3.72
H -2.26 1.21 -0.49
H -2.86 2.13 -1.88
H -0.72 2.51 -2.59
H 0.42 0.46 -1.92
H 1.59 3.13 -1.10
H 1.59 2.44 -2.72
H 3.62 1.88 -1.69
H 3.81 0.48 0.18
H 2.92 1.92 0.68
H 1.68 -0.68 -0.27
H 2.58 -0.91 1.86
H 0.10 -1.41 1.62
H 1.57 -3.50 3.95
H 2.40 -2.85 2.53
H 0.72 -3.41 2.39
H -0.35 0.16 3.99
H -1.31 0.14 2.53
H 1.18 1.83 2.99
H -0.46 2.41 3.18
H 0.79 2.93 0.95
H -0.89 2.49 0.89
H -0.43 0.22 0.29

Vibrational wavenumbers, cm⁻¹: 20, 35, 39, 43, 56, 84, 85, 97, 108, 128, 140, 165, 185, 198, 228, 244, 273, 276, 294, 309, 329, 334, 362, 369, 388, 414, 435, 453, 478, 494, 500, 546, 573, 586, 597, 604, 607, 645, 674, 688, 707, 720, 728, 770, 796, 822, 831, 842, 886, 896, 940, 958, 977, 992, 1014, 1016, 1018, 1037, 1061, 1067, 1072, 1086, 1105, 1119, 1139, 1140, 1156, 1164, 1180, 1184, 1192, 1200, 1205, 1211, 1225, 1241, 1255, 1260, 1271, 1286, 1294, 1297, 1327, 1332, 1340, 1352, 1361, 1364, 1367, 1390, 1391, 1404, 1410, 1414, 1421, 1423, 1432, 1443, 1475, 1480, 1481, 1486, 1487, 1490, 1495, 1497, 1500, 1504, 1509, 1510, 1514, 1518, 1529, 1597, 2172, 2912, 2941, 2966, 2972, 2979, 2997, 3031, 3034, 3043, 3052, 3053, 3054, 3066, 3072, 3084, 3088, 3092, 3115, 3125, 3139, 3141, 3146, 3452, 3527, 3536, 3548
Zero-point energy: 1118.6 kJ/mol
Entropy at 298.15 K (vibrations below 60 cm^-1 counted as 60): 650.8 J/(mol K)
Rotational constants (GHz): 0.341, 0.204, 0.163